Computed effects of one substituent (gas phase, 298.15 K, ±2 kJ/mol):

Bond dissociation enthalpy

substituent	molecule	product	bond dissociation enthalpy (kJ/mol)
tert-butyl	CC(=O)OCCC(C)(C)C	CC(=O)O[CH]CC(C)(C)C + [H]	404
2-hydroxyethyl	CC(=O)OCCCCO	CC(=O)O[CH]CCCO + [H]	408
methoxy	COCCOC(C)=O	COC[CH]OC(C)=O + [H]	412
phenoxy	CC(=O)OCCOc1ccccc1	CC(=O)O[CH]COc1ccccc1 + [H]	413
allyl	C=CCCCOC(C)=O	C=CCC[CH]OC(C)=O + [H]	411

substituent	molecule	product	bond dissociation enthalpy (kJ/mol)
cyclobutyl	Cc1ccc(CC(=O)CC2CCC2)cc1	Cc1ccc(CC(=O)[CH]C2CCC2)cc1 + [H]	382
carbamoyl	Cc1ccc(CC(=O)CC(N)=O)cc1	Cc1ccc(CC(=O)[CH]C(N)=O)cc1 + [H]	381
cyano	Cc1ccc(CC(=O)CC#N)cc1	Cc1ccc(CC(=O)[CH]C#N)cc1 + [H]	376
H	CC(=O)Cc1ccc(C)cc1	[CH2]C(=O)Cc1ccc(C)cc1 + [H]	403
difluoromethyl	Cc1ccc(CC(=O)CC(F)F)cc1	Cc1ccc(CC(=O)[CH]C(F)F)cc1 + [H]	402

Deprotonation enthalpy

substituent	molecule	product	deprotonation enthalpy (kJ/mol)
H	CC(O)C(N)=O	C[C-](O)C(N)=O	1571
isopropenyl	C=C(C)CC(O)C(N)=O	C=C(C)C[C-](O)C(N)=O	1562
methoxycarbonyl	COC(=O)CC(O)C(N)=O	COC(=O)C[C-](O)C(N)=O	1556
nitro	NC(=O)C(O)C[N+](=O)[O-]	NC(=O)[C-](O)C[N+](=O)[O-]	1496
ethyl	CCCC(O)C(N)=O	CCC[C-](O)C(N)=O	1567